# Computed bond dissociation enthalpy by substituent (gas phase, 298.15 K, ±0.5 kcal/mol)

| substituent | molecule | product | bond dissociation enthalpy (kcal/mol) |
| --- | --- | --- | --- |
| aminomethyl | NCc1ccccc1 (aminomethylbenzene) | NCc1[c]cccc1 + [H] | 112.4 |
| methoxy | COc1ccccc1 (anisole) | COc1[c]cccc1 + [H] | 112.5 |
| 4-cyanophenyl | N#Cc1ccc(-c2ccccc2)cc1 ((4-cyanophenyl)benzene) | N#Cc1ccc(-c2[c]cccc2)cc1 + [H] | 112.6 |
| 4-nitrophenyl | O=[N+]([O-])c1ccc(-c2ccccc2)cc1 ((4-nitrophenyl)benzene) | O=[N+]([O-])c1ccc(-c2[c]cccc2)cc1 + [H] | 112.6 |
| mercapto | Sc1ccccc1 (thiophenol) | Sc1[c]cccc1 + [H] | 112.8 |
| propynyl | CC#Cc1ccccc1 (propynylbenzene) | CC#Cc1[c]cccc1 + [H] | 113.7 |
| trifluoromethoxy | FC(F)(F)Oc1ccccc1 (trifluoromethoxybenzene) | FC(F)(F)Oc1[c]cccc1 + [H] | 113.9 |
| bromo | Brc1ccccc1 (bromobenzene) | Brc1[c]cccc1 + [H] | 114.0 |

| substituent | molecule | product | bond dissociation enthalpy (kcal/mol) |
| --- | --- | --- | --- |
| 4-cyanophenyl | N#Cc1ccc(CCl)cc1 | N#Cc1ccc([CH]Cl)cc1 + [H] | 85.4 |
| 4-nitrophenyl | O=[N+]([O-])c1ccc(CCl)cc1 | O=[N+]([O-])c1ccc([CH]Cl)cc1 + [H] | 85.4 |
| 4-methylphenyl | Cc1ccc(CCl)cc1 | Cc1ccc([CH]Cl)cc1 + [H] | 86.3 |
| 4-fluorophenyl | Fc1ccc(CCl)cc1 | Fc1ccc([CH]Cl)cc1 + [H] | 86.6 |
| amino | NCCl | N[CH]Cl + [H] | 96.1 |
| acetoxy | CC(=O)OCCl | CC(=O)O[CH]Cl + [H] | 97.0 |
| methylsulfonyl | CS(=O)(=O)CCl | CS(=O)(=O)[CH]Cl + [H] | 98.0 |
| carboxymethyl | O=C(O)CCCl | O=C(O)C[CH]Cl + [H] | 98.1 |

| substituent | molecule | product | bond dissociation enthalpy (kcal/mol) |
| --- | --- | --- | --- |
| 4-chlorophenyl | O=CN(C[SiH3])Cc1ccc(Cl)cc1 | O=[C]N(C[SiH3])Cc1ccc(Cl)cc1 + [H] | 94.4 |
| H | CN(C=O)C[SiH3] | CN([C]=O)C[SiH3] + [H] | 94.5 |
| carboxymethyl | O=CN(C[SiH3])CCC(=O)O | O=[C]N(C[SiH3])CCC(=O)O + [H] | 94.8 |
| trifluoromethyl | O=CN(C[SiH3])CC(F)(F)F | O=[C]N(C[SiH3])CC(F)(F)F + [H] | 94.9 |
| acetamido | CC(=O)NCN(C=O)C[SiH3] | CC(=O)NCN([C]=O)C[SiH3] + [H] | 95.3 |
| cyanomethyl | N#CCCN(C=O)C[SiH3] | N#CCCN([C]=O)C[SiH3] + [H] | 95.4 |